Geometry, computed (gas phase, Å, at the energy minimum)

21
C9H10OS
H -0.442 4.843 0.198
C -1.184 0.877 -0.492
C -0.050 1.392 0.151
S 2.162 -1.849 0.932
C 1.645 -3.506 0.476
H -1.540 3.628 -0.644
H 1.821 0.911 1.074
O -2.368 -1.048 -1.320
C 0.945 0.520 0.573
C -0.663 3.814 -0.040
H 0.719 -3.782 0.977
H -0.425 -2.419 -0.478
H 1.536 -3.603 -0.602
C -1.290 -0.485 -0.703
H -2.991 -0.355 -1.551
C 0.127 2.829 0.397
H 2.440 -4.166 0.813
C -0.290 -1.366 -0.287
H -1.980 1.534 -0.818
H 0.998 3.088 0.989
C 0.831 -0.859 0.354
SMILES: C=Cc1cc(O)cc(SC)c1

28
C10H11NO5S
H -0.483 0.882 1.491
H -2.861 -2.158 1.092
C -0.028 -0.493 -2.095
C -1.431 0.039 -0.247
C 2.239 0.971 1.970
O -4.000 -0.191 -0.530
H 3.568 2.510 2.575
O -0.913 -1.400 -4.082
H -3.978 -1.223 2.131
C 0.929 0.414 -0.066
C -3.009 -1.230 1.637
C -1.304 -0.454 -1.536
C 0.213 -0.992 -3.473
O 1.350 0.756 2.766
N 2.081 0.839 0.610
H -2.174 -0.778 -2.086
C -0.345 0.484 0.499
H 4.377 1.239 1.649
C 3.609 1.437 2.393
C 1.076 -0.069 -1.365
H 3.867 0.946 3.326
H 2.052 -0.128 -1.830
S -3.040 0.113 0.490
H 2.904 0.952 0.045
O -3.131 1.328 1.242
O 1.296 -1.035 -4.001
H -2.212 -1.059 2.356
H -0.652 -1.701 -4.961
SMILES: CC(=O)Nc1cc(C(=O)O)cc(S(C)(=O)=O)c1